Geometry and vibrations, computed (gas phase, Å, at the energy minimum):

C/N=C(\C#N)CC(=O)OC, C6H8N2O2

Frequencies (harmonic, cm-1): 32, 48, 92, 123, 145, 154, 174, 254, 267, 296, 323, 378, 463, 585, 614, 661, 723, 780, 914, 937, 1033, 1069, 1125, 1150, 1186, 1200, 1217, 1240, 1280, 1384, 1444, 1454, 1481, 1492, 1497, 1509, 1509, 1702, 1799, 2269, 3029, 3070, 3073, 3116, 3128, 3133, 3155, 3187
Zero-point energy: 3.775 eV
Entropy at 298.15 K (vibrations below 60 cm^-1 counted as 60): 437.0 J/(mol K)
Rotational constants (GHz): 2.711, 0.723, 0.648

18
C/N=C(\C#N)CC(=O)OC
C 2.189 -0.159 -2.571
N 1.782 -0.468 -1.216
C 1.058 0.349 -0.569
C 0.619 1.631 -1.105
N 0.303 2.670 -1.505
C 0.615 0.035 0.828
C -0.875 -0.211 0.886
O -1.601 -0.251 -0.072
O -1.278 -0.393 2.147
C -2.680 -0.663 2.285
H 3.275 -0.212 -2.620
H 1.853 0.816 -2.930
H 1.796 -0.939 -3.221
H 0.862 0.846 1.513
H 1.133 -0.862 1.162
H -2.845 -0.803 3.347
H -2.945 -1.559 1.731
H -3.262 0.174 1.910

C/N=C(/C#N)CC1CC1, C7H10N2

Frequencies (harmonic, cm-1): 30, 72, 84, 130, 170, 200, 277, 351, 410, 413, 486, 580, 641, 776, 783, 820, 848, 903, 954, 993, 1042, 1059, 1085, 1120, 1125, 1137, 1152, 1202, 1222, 1235, 1293, 1322, 1418, 1437, 1476, 1484, 1492, 1518, 1525, 1695, 2277, 3035, 3058, 3108, 3118, 3122, 3147, 3152, 3161, 3234, 3247
Zero-point energy: 4.316 eV
Entropy at 298.15 K (vibrations below 60 cm^-1 counted as 60): 408.0 J/(mol K)
Rotational constants (GHz): 2.045, 1.288, 0.865

19
C/N=C(/C#N)CC1CC1
C -0.631 2.613 0.904
N 0.047 2.311 -0.340
C -0.026 1.141 -0.836
C 0.717 0.924 -2.068
N 1.279 0.673 -3.048
C -0.736 -0.087 -0.315
C 0.193 -0.933 0.522
C -0.027 -2.416 0.591
C 1.152 -1.866 -0.163
H 0.086 3.102 1.560
H -1.061 1.757 1.424
H -1.418 3.337 0.694
H -1.078 -0.672 -1.171
H -1.619 0.201 0.253
H 0.554 -0.454 1.423
H 0.157 -2.913 1.531
H -0.844 -2.822 0.014
H 1.122 -1.905 -1.242
H 2.133 -1.990 0.268